Conformers, computed (gas phase, atoms numbered as in the SMILES, hydrogens last, machine-learned potential, ±0.4 kJ/mol)

C=CC/C=C/OCC(=C)B(O)O:

conformer	shape	energy above the lowest (kJ/mol)
1	C1-C2-C3-C4 119°; C2-C3-C4-C5 118°; C4-C5-O6-C7 0°; C5-O6-C7-C8 180°; O6-C7-C8-C9 -134°	0.0
2	C1-C2-C3-C4 -119°; C2-C3-C4-C5 -117°; C4-C5-O6-C7 0°; C5-O6-C7-C8 -178°; O6-C7-C8-C9 -135°	0.1
3	C1-C2-C3-C4 -122°; C2-C3-C4-C5 119°; C4-C5-O6-C7 1°; C5-O6-C7-C8 179°; O6-C7-C8-C9 135°	2.7

C=CC/C=C\OCC(=C)B(O)O:

conformer	shape	energy above the lowest (kJ/mol)
1	C1-C2-C3-C4 120°; C2-C3-C4-C5 -124°; C4-C5-O6-C7 -165°; C5-O6-C7-C8 71°; O6-C7-C8-C9 -134°	0.0
2	C1-C2-C3-C4 -122°; C2-C3-C4-C5 121°; C4-C5-O6-C7 167°; C5-O6-C7-C8 -71°; O6-C7-C8-C9 127°	11.5
3	C1-C2-C3-C4 -119°; C2-C3-C4-C5 -123°; C4-C5-O6-C7 177°; C5-O6-C7-C8 175°; O6-C7-C8-C9 128°	11.6

COCCC(=O)/C=C\C(C)=O:

conformer	shape	energy above the lowest (kJ/mol)
1	C1-O2-C3-C4 -177°; O2-C3-C4-C5 60°; C3-C4-C5-O6 72°; C4-C5-C7-C8 -79°; C7-C8-C9-C10 180°	0.0
2	C1-O2-C3-C4 179°; O2-C3-C4-C5 177°; C3-C4-C5-O6 -24°; C4-C5-C7-C8 -81°; C7-C8-C9-C10 180°	2.0
3	C1-O2-C3-C4 -179°; O2-C3-C4-C5 -179°; C3-C4-C5-O6 2°; C4-C5-C7-C8 179°; C7-C8-C9-C10 84°	3.5
4	C1-O2-C3-C4 173°; O2-C3-C4-C5 -71°; C3-C4-C5-O6 -25°; C4-C5-C7-C8 -173°; C7-C8-C9-C10 75°	3.5
5	C1-O2-C3-C4 -175°; O2-C3-C4-C5 63°; C3-C4-C5-O6 82°; C4-C5-C7-C8 -176°; C7-C8-C9-C10 79°	4.6

COC(=O)C/C=C/OP(=O)(OC)OC:

conformer	shape	energy above the lowest (kJ/mol)
1	C1-O2-C3-O4 -1°; O2-C3-C5-C6 169°; C3-C5-C6-C7 -127°; C6-C7-O8-P9 168°; C7-O8-P9-O10 27°	0.0
2	C1-O2-C3-O4 0°; O2-C3-C5-C6 171°; C3-C5-C6-C7 -125°; C6-C7-O8-P9 167°; C7-O8-P9-O10 31°	0.0
3	C1-O2-C3-O4 0°; O2-C3-C5-C6 -174°; C3-C5-C6-C7 125°; C6-C7-O8-P9 -171°; C7-O8-P9-O10 -26°	0.1
4	C1-O2-C3-O4 -1°; O2-C3-C5-C6 160°; C3-C5-C6-C7 -129°; C6-C7-O8-P9 -166°; C7-O8-P9-O10 -31°	0.5
5	C1-O2-C3-O4 -2°; O2-C3-C5-C6 -61°; C3-C5-C6-C7 -117°; C6-C7-O8-P9 -166°; C7-O8-P9-O10 -32°	1.7

CC(C)(C)[C@](O)(c1cccnc1)C1(B(O)O)CC1:

conformer	shape	energy above the lowest (kJ/mol)
1	C1-C2-C5-O6 -48°; C2-C5-O6-H28 -66°; C2-C5-C7-C8 -25°; C2-C5-C13-B14 71°; C5-C13-B14-O15 -144°	0.0
2	C1-C2-C5-O6 -47°; C2-C5-O6-H28 -69°; C2-C5-C7-C8 -28°; C2-C5-C13-B14 68°; C5-C13-B14-O15 49°	11.6

CP(C)O[C@H](n1ccnc1)n1cncn1:

conformer	shape	energy above the lowest (kJ/mol)
1	C1-P2-O4-C5 -161°; P2-O4-C5-N6 -73°; O4-C5-N6-C7 -64°; O4-C5-N11-C12 14°	0.0
2	C1-P2-O4-C5 148°; P2-O4-C5-N6 -135°; O4-C5-N6-C7 163°; O4-C5-N11-C12 101°	2.5
3	C1-P2-O4-C5 100°; P2-O4-C5-N6 -69°; O4-C5-N6-C7 103°; O4-C5-N11-C12 13°	2.6
4	C1-P2-O4-C5 -100°; P2-O4-C5-N6 -165°; O4-C5-N6-C7 -58°; O4-C5-N11-C12 -112°	6.6